Conformers of COC(=O)[C@]12CCC[C@@H]1CCO2, calculated (isolated molecules, atoms numbered as in the SMILES, hydrogens last, ±0.4 kJ/mol):

conformer: shape | ΔE (kJ/mol)
1: C1-O2-C3-O4 0°; O2-C3-C5-C6 -156° | 0.00
2: C1-O2-C3-O4 177°; O2-C3-C5-C6 -80° | 31.64